## Geometry, calculated (gas phase, Å, at the energy minimum)

51
C18H29FO2S
H -0.8262 -1.5330 -1.4413
H 4.5970 2.5706 -2.5968
H -2.2400 -2.4439 4.9081
H -2.6435 -2.6762 0.0761
C 4.0933 1.6241 -2.7868
H -3.3143 -0.3565 1.9460
C 3.3221 1.6736 -4.1065
H -3.2651 -1.0941 -0.4164
H 1.5500 2.6844 -2.4517
F -0.4730 -1.7966 1.1505
C 0.3448 1.6875 -1.0186
H -0.5353 2.1783 -1.4406
C -0.5252 -0.5346 -1.7593
H 0.2848 1.2271 -3.8044
C -1.2861 -0.7217 1.5190
H 4.0428 1.5988 -4.9223
H -4.2725 -2.1813 0.5359
H 2.7992 -0.3897 -3.9599
H -1.4087 0.6985 3.0779
H 0.2837 -1.2120 -3.6453
C -1.1653 0.3819 0.4654
C -2.7157 -1.2324 1.6832
C 1.0043 1.2949 3.4817
H 1.4421 -1.1578 -2.3246
C -2.2152 -1.6832 4.1278
H 1.9388 0.4535 -5.2315
H 2.8299 2.6409 -4.2192
H -2.2063 -3.1326 2.5373
O -1.9549 1.3014 0.5091
C 1.4365 1.6644 -2.0828
H 0.6682 2.2899 -0.1684
H -0.4109 -0.7408 4.8616
C -3.2524 -1.8281 0.3887
H -2.8479 -0.8587 4.4692
C -0.0591 0.2950 -0.5554
H 0.7860 -0.2143 -0.0899
C -2.7750 -2.2450 2.8264
H 0.2993 2.1272 3.5649
H 1.1539 0.8551 4.4701
H -3.8106 -2.5608 2.9635
O 0.5480 0.3428 2.5448
C -0.7501 -0.1439 2.8260
C 2.2977 0.5504 -4.2062
H -1.4015 -0.0492 -2.2014
H -0.1240 -2.0012 3.6642
H 4.8495 0.8408 -2.8310
C 1.0984 0.7360 -3.2561
C -0.7874 -1.1789 3.9371
S 3.0388 1.2091 -1.3530
H 1.9560 1.6669 3.1138
C 0.6011 -0.6267 -2.7789
SMILES: CO[C@@H]1CCC[C@H](C)[C@@]1(F)C(=O)[C@H]1CC[C@@H]2CCCS[C@@H]2C1